**Effects of one substituent (calculated, isolated molecules, 298.15 K, ±0.02 eV)**

**Bond dissociation enthalpy**

| substituent | molecule | product | bond dissociation enthalpy (eV) |
| --- | --- | --- | --- |
| acetoxy | CC(=O)OCCC(C)N(C)C | CC(=O)OCC[CH]N(C)C + [CH3] | 3.457 |
| methylthio | CSCCC(C)N(C)C | CSCC[CH]N(C)C + [CH3] | 3.489 |
| benzyl | CC(CCCc1ccccc1)N(C)C | [CH3] + CN(C)[CH]CCCc1ccccc1 | 3.493 |
| methyl | CCCC(C)N(C)C | CCC[CH]N(C)C + [CH3] | 3.496 |
| aminomethyl | CC(CCCN)N(C)C | [CH3] + CN(C)[CH]CCCN | 3.498 |
| tert-butyl | CC(CCC(C)(C)C)N(C)C | [CH3] + CN(C)[CH]CCC(C)(C)C | 3.499 |
| isopropyl | CC(C)CCC(C)N(C)C | CC(C)CC[CH]N(C)C + [CH3] | 3.507 |
| H | CCC(C)N(C)C | CC[CH]N(C)C + [CH3] | 3.508 |
| chloro | CC(CCCl)N(C)C | [CH3] + CN(C)[CH]CCCl | 3.509 |
| dimethylamino | CC(CCN(C)C)N(C)C | [CH3] + CN(C)[CH]CCN(C)C | 3.513 |
| ethynyl | C#CCCC(C)N(C)C | C#CCC[CH]N(C)C + [CH3] | 3.516 |
| amino | CC(CCN)N(C)C | [CH3] + CN(C)[CH]CCN | 3.517 |
| methylsulfonyl | CC(CCS(C)(=O)=O)N(C)C | [CH3] + CN(C)[CH]CCS(C)(=O)=O | 3.520 |
| methoxy | COCCC(C)N(C)C | COCC[CH]N(C)C + [CH3] | 3.521 |
| mercapto | CC(CCS)N(C)C | [CH3] + CN(C)[CH]CCS | 3.528 |
| acetamido | CC(=O)NCCC(C)N(C)C | CC(=O)NCC[CH]N(C)C + [CH3] | 3.534 |
| cyano | CC(CCC#N)N(C)C | [CH3] + CN(C)[CH]CCC#N | 3.537 |
| hydroxy | CC(CCO)N(C)C | [CH3] + CN(C)[CH]CCO | 3.556 |
| carboxy | CC(CCC(=O)O)N(C)C | [CH3] + CN(C)[CH]CCC(=O)O | 3.563 |
| hydroxymethyl | CC(CCCO)N(C)C | [CH3] + CN(C)[CH]CCCO | 3.627 |

| substituent | molecule | product | bond dissociation enthalpy (eV) |
| --- | --- | --- | --- |
| isopropyl | CC(C)c1ncc[nH]1 | CC(C)c1n[c]c[nH]1 + [H] | 5.085 |
| benzyl | c1ccc(Cc2ncc[nH]2)cc1 | [c]1c[nH]c(Cc2ccccc2)n1 + [H] | 5.088 |
| aminomethyl | NCc1ncc[nH]1 | NCc1n[c]c[nH]1 + [H] | 5.090 |
| phenyl | c1ccc(-c2ncc[nH]2)cc1 | [c]1c[nH]c(-c2ccccc2)n1 + [H] | 5.094 |
| vinyl | C=Cc1ncc[nH]1 | C=Cc1n[c]c[nH]1 + [H] | 5.096 |
| methoxycarbonyl | COC(=O)c1ncc[nH]1 | COC(=O)c1n[c]c[nH]1 + [H] | 5.098 |
| acetyl | CC(=O)c1ncc[nH]1 | CC(=O)c1n[c]c[nH]1 + [H] | 5.100 |
| hydroxymethyl | OCc1ncc[nH]1 | OCc1n[c]c[nH]1 + [H] | 5.100 |
| methylthio | CSc1ncc[nH]1 | CSc1n[c]c[nH]1 + [H] | 5.103 |
| formyl | O=Cc1ncc[nH]1 | O=Cc1n[c]c[nH]1 + [H] | 5.104 |
| amino | Nc1ncc[nH]1 | Nc1n[c]c[nH]1 + [H] | 5.106 |
| carbamoyl | NC(=O)c1ncc[nH]1 | NC(=O)c1n[c]c[nH]1 + [H] | 5.111 |
| acetamido | CC(=O)Nc1ncc[nH]1 | CC(=O)Nc1n[c]c[nH]1 + [H] | 5.122 |
| chloro | Clc1ncc[nH]1 | Clc1n[c]c[nH]1 + [H] | 5.122 |
| hydroxy | Oc1ncc[nH]1 | Oc1n[c]c[nH]1 + [H] | 5.125 |
| cyano | N#Cc1ncc[nH]1 | N#Cc1n[c]c[nH]1 + [H] | 5.129 |
| fluoro | Fc1ncc[nH]1 | Fc1n[c]c[nH]1 + [H] | 5.135 |
| nitro | O=[N+]([O-])c1ncc[nH]1 | O=[N+]([O-])c1n[c]c[nH]1 + [H] | 5.137 |
| carboxy | O=C(O)c1ncc[nH]1 | O=C(O)c1n[c]c[nH]1 + [H] | 5.137 |
| cyclopropyl | c1c[nH]c(C2CC2)n1 | [c]1cnc(C2CC2)[nH]1 + [H] | 5.217 |

**Deprotonation enthalpy**

| substituent | molecule | product | deprotonation enthalpy (eV) |
| --- | --- | --- | --- |
| trifluoromethyl | N#CC(N)(CO)C(F)(F)F | N#CC([NH-])(CO)C(F)(F)F | 15.318 |
| 4-chlorophenyl | N#CC(N)(CO)c1ccc(Cl)cc1 | N#CC([NH-])(CO)c1ccc(Cl)cc1 | 15.524 |
| ethynyl | C#CC(N)(C#N)CO | C#CC([NH-])(C#N)CO | 15.616 |
| 2-oxopropyl | CC(=O)CC(N)(C#N)CO | CC(=O)CC([NH-])(C#N)CO | 15.680 |
| isopropenyl | C=C(C)C(N)(C#N)CO | C=C(C)C([NH-])(C#N)CO | 15.727 |
| methyl | CC(N)(C#N)CO | CC([NH-])(C#N)CO | 15.850 |
| H | N#CC(N)CO | N#CC([NH-])CO | 15.866 |